# Calculated proton affinities (gas phase, 298.15 K, ±0.019 eV)

## CC(N=O)C(N)=O

{"ion_formed": "CC(N=O)C(N)=[OH+]", "atom": "O", "proton_affinity_ev": 8.769}

## CC(N=O)C1CO1

{"ion_formed": "CC(N=O)C1C[OH+]1", "atom": "O", "proton_affinity_ev": 8.228}

## CC(N=O)OC(F)(F)F

{"ion_formed": "CC(N=O)[OH+]C(F)(F)F", "atom": "O", "proton_affinity_ev": 7.173}